## Electron affinities of radicals, computed (isolated molecules, 298.15 K, ±0.02 eV)

radical	anion	electron affinity (eV)
CC(C)(C)[C](C(=O)O)C(=O)O	CC(C)(C)[C-](C(=O)O)C(=O)O	3.061
CC(C)(C)C(C([O])=O)C(=O)O	CC(C)(C)C(C(=O)[O-])C(=O)O	4.538